Tautomers (calculated, isolated molecules, 298.15 K, from a machine-learned potential, ±0.02 eV)

{"tautomer_a": "CS(=O)(=O)CC(=O)N=[N+]=[N-]", "tautomer_b": "CS(=O)(=O)C=C(O)N=[N+]=[N-]", "delta_h_a_to_b_ev": 0.433, "delta_g_a_to_b_ev": 0.461}